# Electron affinities of radicals, calculated (isolated molecules, 298.15 K, from a machine-learned potential, ±0.4 kcal/mol)

radical	anion	electron affinity (kcal/mol)
C=CO[CH]C(N)=O	C=CO[CH-]C(N)=O	33.0
C=COCC([NH])=O	C=COCC([NH-])=O	72.2
CC(=O)[N]CN(C=O)C[SiH3]	CC(=O)[N-]CN(C=O)C[SiH3]	76.5
O=C[C]1C=C(F)C1	O=C[C-]1C=C(F)C1	37.8